Calculated bonds broken and formed (gas phase, 298.15 K, bond dissociation enthalpies in kJ/mol, from a machine-learned potential, ±2 kJ/mol)

O=[N+]([O-])C1CC(Cl)CO1 + hydrogen ([H][H]) -> O=[N+]([O-])C1CCCO1 + hydrogen chloride (Cl); broken C-Cl in O=[N+]([O-])C1CC(Cl)CO1 340, H-H in hydrogen ([H][H]) 435; formed C-H in O=[N+]([O-])C1CCCO1 414, Cl-H in hydrogen chloride (Cl) 431; ΔH 775 - 845 = -70 kJ/mol

CC(C)(C)C1CC(Cc2ccccc2)C(=O)O1 + water (O) -> O=C1OC(O)CC1Cc1ccccc1 + isobutane (CC(C)C); broken C-C in CC(C)(C)C1CC(Cc2ccccc2)C(=O)O1 368, O-H in water (O) 496; formed C-O in O=C1OC(O)CC1Cc1ccccc1 423, C-H in isobutane (CC(C)C) 405; ΔH 864 - 828 = 36 kJ/mol

Cc1cnnc(N)c1 + hydrogen peroxide (OO) -> Cc1cnnc(O)c1 + hydroxylamine (NO); broken C-N in Cc1cnnc(N)c1 443, O-O in hydrogen peroxide (OO) 210; formed C-O in Cc1cnnc(O)c1 484, N-O in hydroxylamine (NO) 266; ΔH 653 - 750 = -97 kJ/mol

C=CCN=C(CNC(C)=O)OC + hydrogen ([H][H]) -> COC(=N)CNC(C)=O + propene (C=CC); broken N-C in C=CCN=C(CNC(C)=O)OC 278, H-H in hydrogen ([H][H]) 435; formed N-H in COC(=N)CNC(C)=O 417, C-H in propene (C=CC) 366; ΔH 713 - 783 = -70 kJ/mol